Conformers, computed (isolated molecules, atoms numbered as in the SMILES, hydrogens last, ±0.4 kJ/mol)

CC(C)[C@@H](O)/C=C/C(=O)O

| conformer | shape | relative energy (kJ/mol) |
| --- | --- | --- |
| 1 | C1-C2-C4-O5 64°; C2-C4-O5-H19 -171°; C2-C4-C6-C7 -115°; C6-C7-C8-O9 1°; C7-C8-O10-H22 180° | 0.00 |
| 2 | C1-C2-C4-O5 65°; C2-C4-O5-H19 -172°; C2-C4-C6-C7 -114°; C6-C7-C8-O9 -178°; C7-C8-O10-H22 -180° | 1.53 |
| 3 | C1-C2-C4-O5 -63°; C2-C4-O5-H19 180°; C2-C4-C6-C7 114°; C6-C7-C8-O9 0°; C7-C8-O10-H22 -180° | 2.23 |
| 4 | C1-C2-C4-O5 -180°; C2-C4-O5-H19 -62°; C2-C4-C6-C7 -116°; C6-C7-C8-O9 0°; C7-C8-O10-H22 -180° | 2.95 |
| 5 | C1-C2-C4-O5 -62°; C2-C4-O5-H19 -179°; C2-C4-C6-C7 115°; C6-C7-C8-O9 -180°; C7-C8-O10-H22 -180° | 2.97 |

CC(C)[C@@H](O)/C=C\C(=O)O

| conformer | shape | relative energy (kJ/mol) |
| --- | --- | --- |
| 1 | C1-C2-C4-O5 177°; C2-C4-O5-H19 -166°; C2-C4-C6-C7 167°; C6-C7-C8-O9 16°; C7-C8-O10-H22 -179°; hydrogen bond O5-H···O9 2.03 Å | 0.00 |
| 2 | C1-C2-C4-O5 69°; C2-C4-O5-H19 -166°; C2-C4-C6-C7 175°; C6-C7-C8-O9 10°; C7-C8-O10-H22 -180°; hydrogen bond O5-H···O9 1.93 Å | 1.22 |
| 3 | C1-C2-C4-O5 -60°; C2-C4-O5-H19 -165°; C2-C4-C6-C7 172°; C6-C7-C8-O9 12°; C7-C8-O10-H22 -179°; hydrogen bond O5-H···O9 1.96 Å | 1.91 |
| 4 | C1-C2-C4-O5 53°; C2-C4-O5-H19 65°; C2-C4-C6-C7 -84°; C6-C7-C8-O9 2°; C7-C8-O10-H22 -180°; hydrogen bond O5-H···O9 1.82 Å | 3.20 |
| 5 | C1-C2-C4-O5 -64°; C2-C4-O5-H19 79°; C2-C4-C6-C7 -100°; C6-C7-C8-O9 6°; C7-C8-O10-H22 -179°; hydrogen bond O5-H···O9 1.78 Å | 5.18 |

CC(C)[C@@H](O)/C=C\CN

| conformer | shape | relative energy (kJ/mol) |
| --- | --- | --- |
| 1 | C1-C2-C4-O5 54°; C2-C4-O5-H18 171°; C2-C4-C6-C7 114°; C6-C7-C8-N9 133°; C7-C8-N9-H23 175° | 0.00 |
| 2 | C1-C2-C4-O5 170°; C2-C4-O5-H18 175°; C2-C4-C6-C7 110°; C6-C7-C8-N9 -117°; C7-C8-N9-H23 -175° | 1.78 |
| 3 | C1-C2-C4-O5 -63°; C2-C4-O5-H18 178°; C2-C4-C6-C7 102°; C6-C7-C8-N9 126°; C7-C8-N9-H23 63° | 4.15 |
| 4 | C1-C2-C4-O5 63°; C2-C4-O5-H18 177°; C2-C4-C6-C7 110°; C6-C7-C8-N9 -112°; C7-C8-N9-H23 -61° | 4.97 |

CC(C)[C@@H](O)/C=C/P(C)C

| conformer | shape | relative energy (kJ/mol) |
| --- | --- | --- |
| 1 | C1-C2-C4-O5 180°; C2-C4-O5-H19 174°; C2-C4-C6-C7 122°; C6-C7-P8-C9 127° | 0.00 |
| 2 | C1-C2-C4-O5 -66°; C2-C4-O5-H19 176°; C2-C4-C6-C7 112°; C6-C7-P8-C9 125° | 1.62 |
| 3 | C1-C2-C4-O5 62°; C2-C4-O5-H19 178°; C2-C4-C6-C7 112°; C6-C7-P8-C9 126° | 3.28 |

CC(C)[C@@H](O)/C=C\P(C)C

| conformer | shape | relative energy (kJ/mol) |
| --- | --- | --- |
| 1 | C1-C2-C4-O5 57°; C2-C4-O5-H19 180°; C2-C4-C6-C7 117°; C6-C7-P8-C9 145° | 0.00 |
| 2 | C1-C2-C4-O5 172°; C2-C4-O5-H19 -178°; C2-C4-C6-C7 110°; C6-C7-P8-C9 143° | 1.39 |
| 3 | C1-C2-C4-O5 -62°; C2-C4-O5-H19 -176°; C2-C4-C6-C7 104°; C6-C7-P8-C9 147° | 4.35 |
| 4 | C1-C2-C4-O5 170°; C2-C4-O5-H19 69°; C2-C4-C6-C7 -109°; C6-C7-P8-C9 158° | 5.56 |
| 5 | C1-C2-C4-O5 -62°; C2-C4-O5-H19 -68°; C2-C4-C6-C7 85°; C6-C7-P8-C9 143° | 6.10 |

CC(C)[C@@H](O)/C=C/[S@@](C)=O

| conformer | shape | relative energy (kJ/mol) |
| --- | --- | --- |
| 1 | C1-C2-C4-O5 65°; C2-C4-O5-H19 -167°; C2-C4-C6-C7 -115°; C6-C7-S8-C9 -118° | 0.00 |
| 2 | C1-C2-C4-O5 -64°; C2-C4-O5-H19 -57°; C2-C4-C6-C7 -123°; C6-C7-S8-C9 -119° | 0.22 |
| 3 | C1-C2-C4-O5 178°; C2-C4-O5-H19 -63°; C2-C4-C6-C7 -121°; C6-C7-S8-C9 -119° | 1.59 |
| 4 | C1-C2-C4-O5 179°; C2-C4-O5-H19 65°; C2-C4-C6-C7 123°; C6-C7-S8-C9 -117° | 5.91 |
| 5 | C1-C2-C4-O5 171°; C2-C4-O5-H19 -52°; C2-C4-C6-C7 107°; C6-C7-S8-C9 -115° | 7.96 |